Computed positions (Å), relaxed positions (Å), forces (eV/Å, ±0.009) and work on the way back, half of force times distance (eV), a distorted molecule. Atoms in the order of the SMILES, hydrogens last

# O=[N+]([O-])[C@H]1CC[C@H](c2ccc(F)cc2)CC1

O1: at (-2.075, 0.624, -4.113); relaxed (-2.075, 0.624, -4.113); force (0.023, 0.017, -0.005); work (0.000)
N2: at (-0.969, 1.111, -3.929); relaxed (-0.969, 1.111, -3.929); force (0.084, -0.141, -0.089); work (0.000)
O3: at (-0.346, 1.768, -4.750); relaxed (-0.346, 1.768, -4.750); force (-0.010, 0.065, -0.059); work (0.000)
C4: at (-0.331, 0.884, -2.589); relaxed (-0.331, 0.884, -2.589); force (-0.367, 1.235, 0.129); work (0.000)
C5: at (-1.213, 1.637, -1.530); relaxed (-1.199, 1.508, -1.509); force (0.556, -9.691, 1.564); work (0.645)
C6: at (-0.580, 1.255, -0.139); relaxed (-0.580, 1.255, -0.139); force (-0.256, 1.141, -0.465); work (0.000)
C7: at (-0.380, -0.240, 0.121); relaxed (-0.380, -0.240, 0.121); force (-0.183, 0.051, -0.421); work (0.000)
C8: at (0.202, -0.502, 1.487); relaxed (0.202, -0.502, 1.487); force (0.003, 0.092, -0.019); work (0.000)
C9: at (1.465, -0.019, 1.840); relaxed (1.465, -0.019, 1.840); force (-0.019, -0.018, 0.019); work (0.000)
C10: at (2.003, -0.259, 3.098); relaxed (2.003, -0.259, 3.098); force (0.006, -0.002, -0.028); work (0.000)
C11: at (1.261, -0.994, 4.005); relaxed (1.261, -0.994, 4.005); force (-0.002, 0.010, 0.009); work (0.000)
F12: at (1.775, -1.231, 5.223); relaxed (1.775, -1.231, 5.223); force (0.003, 0.000, 0.003); work (0.000)
C13: at (0.009, -1.489, 3.699); relaxed (0.009, -1.489, 3.699); force (-0.010, -0.011, -0.023); work (0.000)
C14: at (-0.511, -1.236, 2.433); relaxed (-0.511, -1.236, 2.433); force (-0.023, -0.015, 0.008); work (0.000)
C15: at (0.472, -0.854, -0.994); relaxed (0.472, -0.854, -0.994); force (-0.002, -0.038, 0.013); work (0.000)
C16: at (-0.144, -0.608, -2.368); relaxed (-0.144, -0.608, -2.368); force (-0.283, 0.172, 0.341); work (0.000)
H17: at (0.629, 1.392, -2.660); relaxed (0.629, 1.392, -2.660); force (0.079, -0.076, -0.098); work (0.000)
H18: at (-2.192, 1.058, -1.563); relaxed (-2.192, 1.058, -1.563); force (0.788, 1.186, -0.073); work (0.000)
H19: at (-1.308, 2.578, -1.691); relaxed (-1.308, 2.578, -1.691); force (-0.537, 6.005, -1.025); work (0.000)
H20: at (0.386, 1.765, -0.071); relaxed (0.386, 1.765, -0.071); force (0.053, -0.030, 0.120); work (0.000)
H21: at (-1.214, 1.684, 0.638); relaxed (-1.214, 1.684, 0.638); force (0.058, -0.028, 0.108); work (0.000)
H22: at (-1.366, -0.717, 0.084); relaxed (-1.366, -0.717, 0.084); force (0.014, -0.016, 0.001); work (0.000)
H23: at (2.042, 0.553, 1.127); relaxed (2.042, 0.553, 1.127); force (0.011, 0.015, -0.006); work (0.000)
H24: at (2.978, 0.111, 3.377); relaxed (2.978, 0.111, 3.377); force (0.009, 0.003, 0.008); work (0.000)
H25: at (-0.539, -2.058, 4.434); relaxed (-0.539, -2.058, 4.434); force (-0.001, -0.001, 0.005); work (0.000)
H26: at (-1.491, -1.620, 2.179); relaxed (-1.491, -1.620, 2.179); force (0.008, 0.009, 0.002); work (0.000)
H27: at (0.584, -1.925, -0.826); relaxed (0.584, -1.925, -0.826); force (0.008, -0.004, -0.002); work (0.000)
H28: at (1.477, -0.422, -0.958); relaxed (1.477, -0.422, -0.958); force (-0.008, 0.001, -0.002); work (0.000)
H29: at (0.488, -1.025, -3.153); relaxed (0.488, -1.025, -3.153); force (-0.009, 0.087, -0.020); work (0.000)
H30: at (-1.120, -1.092, -2.434); relaxed (-1.120, -1.092, -2.434); force (0.007, -0.018, 0.007); work (0.000)

Sum of the work: 0.645 eV. Energy above the relaxed shape: 0.589 eV